## Computed bond dissociation enthalpies (isolated molecules, 298.15 K, some bonds left out, ±0.6 kcal/mol)

### CN=C(Br)COC(F)(F)F

| bond | radicals formed | bond dissociation enthalpy (kcal/mol) |
| --- | --- | --- |
| C-O | CN=C(Br)C[O] + F[C](F)F | 103.4 |
| C-H | CN=C(Br)[CH]OC(F)(F)F + hydrogen atom ([H]) | 89.5 |
| C-H | [CH2]N=C(Br)COC(F)(F)F + hydrogen atom ([H]) | 88.9 |
| C-C | CN=[C]Br + [CH2]OC(F)(F)F | 88.2 |
| C-O | [CH2]C(Br)=NC + [O]C(F)(F)F | 86.0 |
| C-N | methyl radical ([CH3]) + [N]=C(Br)COC(F)(F)F | 80.2 |
| C-Br | CN=[C]COC(F)(F)F + bromine atom ([Br]) | 72.0 |

### CCC1(COc2cn[nH]n2)CCCC2(C)CNCC21

| bond | radicals formed | bond dissociation enthalpy (kcal/mol) |
| --- | --- | --- |
| C-H | CCC1(COc2[c]n[nH]n2)CCCC2(C)CNCC21 + hydrogen atom ([H]) | 120.8 |
| C-O | CCC1(C[O])CCCC2(C)CNCC21 + [c]1cn[nH]n1 | 108.6 |
| C-H | [CH2]CC1(COc2cn[nH]n2)CCCC2(C)CNCC21 + hydrogen atom ([H]) | 100.9 |
| C-H | [CH2]C12CCCC(CC)(COc3cn[nH]n3)C1CNC2 + hydrogen atom ([H]) | 99.5 |
| C-H | CCC1(COc2cn[nH]n2)[CH]CCC2(C)CNCC21 + hydrogen atom ([H]) | 98.9 |
| N-H | CCC1(COC2=N[N]N=C2)CCCC2(C)CNCC21 + hydrogen atom ([H]) | 98.8 |
| C-H | C[CH]C1(COc2cn[nH]n2)CCCC2(C)CNCC21 + hydrogen atom ([H]) | 98.5 |
| C-H | CCC1(COc2cn[nH]n2)CC[CH]C2(C)CNCC21 + hydrogen atom ([H]) | 98.5 |
| C-H | CCC1(COc2cn[nH]n2)C[CH]CC2(C)CNCC21 + hydrogen atom ([H]) | 98.0 |
| C-H | CCC1([CH]Oc2cn[nH]n2)CCCC2(C)CNCC21 + hydrogen atom ([H]) | 95.9 |
| C-H | CCC1(COc2cn[nH]n2)CCCC2(C)CNC[C]21 + hydrogen atom ([H]) | 95.3 |
| N-H | CCC1(COc2cn[nH]n2)CCCC2(C)C[N]CC21 + hydrogen atom ([H]) | 90.9 |
| C-H | CCC1(COc2cn[nH]n2)CCCC2(C)[CH]NCC21 + hydrogen atom ([H]) | 90.9 |
| C-C | methyl radical ([CH3]) + [CH2]C1(COc2cn[nH]n2)CCCC2(C)CNCC12 | 89.8 |
| C-H | CCC1(COc2cn[nH]n2)CCCC2(C)CN[CH]C21 + hydrogen atom ([H]) | 89.5 |
| C-C | CCC1(COc2cn[nH]n2)CCC[C]2CNCC21 + methyl radical ([CH3]) | 85.2 |
| C-C | CC[C]1CCCC2(C)CNCC12 + [CH2]Oc1cn[nH]n1 | 83.8 |
| C-C | ethyl radical ([CH2]C) + CC12CCC[C](COc3cn[nH]n3)C1CNC2 | 83.1 |
| C-O | [CH2]C1(CC)CCCC2(C)CNCC12 + [O]c1cn[nH]n1 | 68.1 |